Computed conformers (gas phase, atoms numbered as in the SMILES, hydrogens last, machine-learned potential, ±0.004 eV):

**CCO[C@H]1CC[C@H](F)[C@@](C)(C(F)F)[C@@H]1C(=O)O**

conformer	shape	ΔE (eV)
1	C1-C2-O3-C4 179°; C2-O3-C4-C5 85°; C7-C9-C11-F12 179°; C9-C14-C15-O16 -70°; C14-C15-O17-H34 180°; O3 on C4 equatorial; F8 on C7 equatorial; C10 on C9 axial; C11 on C9 equatorial; C15 on C14 equatorial	0.000
2	C1-C2-O3-C4 85°; C2-O3-C4-C5 88°; C7-C9-C11-F12 -180°; C9-C14-C15-O16 -70°; C14-C15-O17-H34 -180°; O3 on C4 equatorial; F8 on C7 equatorial; C10 on C9 axial; C11 on C9 equatorial; C15 on C14 equatorial	0.030
3	C1-C2-O3-C4 -178°; C2-O3-C4-C5 90°; C7-C9-C11-F12 -66°; C9-C14-C15-O16 -83°; C14-C15-O17-H34 180°; O3 on C4 equatorial; F8 on C7 equatorial; C10 on C9 axial; C11 on C9 equatorial; C15 on C14 equatorial	0.073
4	C1-C2-O3-C4 85°; C2-O3-C4-C5 87°; C7-C9-C11-F12 -66°; C9-C14-C15-O16 -80°; C14-C15-O17-H34 180°; O3 on C4 equatorial; F8 on C7 equatorial; C10 on C9 axial; C11 on C9 equatorial; C15 on C14 equatorial	0.109
5	C1-C2-O3-C4 -177°; C2-O3-C4-C5 93°; C7-C9-C11-F12 178°; C9-C14-C15-O16 -70°; C14-C15-O17-H34 180°; O3 on C4 equatorial; F8 on C7 equatorial; C10 on C9 axial; C11 on C9 equatorial; C15 on C14 equatorial	0.113

**CCO[C@H]1CC[C@@H](F)[C@](C)(C(F)F)[C@H]1C(=O)O**

conformer	shape	ΔE (eV)
1	C1-C2-O3-C4 179°; C2-O3-C4-C5 84°; C7-C9-C11-F12 -58°; C9-C14-C15-O16 -6°; C14-C15-O17-H34 178°; O3 on C4 axial; F8 on C7 equatorial; C10 on C9 axial; C11 on C9 equatorial; C15 on C14 equatorial	0.000
2	C1-C2-O3-C4 173°; C2-O3-C4-C5 81°; C7-C9-C11-F12 176°; C9-C14-C15-O16 -103°; C14-C15-O17-H34 9°; O3 on C4 axial; F8 on C7 equatorial; C10 on C9 axial; C11 on C9 equatorial; C15 on C14 equatorial; hydrogen bond O17-H···O3 1.80 Å	0.061
3	C1-C2-O3-C4 -71°; C2-O3-C4-C5 108°; C7-C9-C11-F12 -60°; C9-C14-C15-O16 164°; C14-C15-O17-H34 -178°; O3 on C4 axial; F8 on C7 equatorial; C10 on C9 axial; C11 on C9 equatorial; C15 on C14 equatorial	0.139
4	C1-C2-O3-C4 172°; C2-O3-C4-C5 72°; C7-C9-C11-F12 -65°; C9-C14-C15-O16 -101°; C14-C15-O17-H34 180°; O3 on C4 equatorial; F8 on C7 axial; C10 on C9 equatorial; C11 on C9 axial; C15 on C14 axial	0.139
5	C1-C2-O3-C4 172°; C2-O3-C4-C5 128°; C7-C9-C11-F12 70°; C9-C14-C15-O16 54°; C14-C15-O17-H34 -178°; O3 on C4 axial; F8 on C7 equatorial; C10 on C9 axial; C11 on C9 equatorial; C15 on C14 equatorial	0.149

**CCOCS[C@H]1N[C@H]2C[C@H](C(F)F)CC[C@H]21**

conformer	shape	ΔE (eV)
1	C1-C2-O3-C4 -180°; C2-O3-C4-S5 72°; O3-C4-S5-C6 69°; C4-S5-C6-N7 85°; C9-C10-C11-F12 176°	0.000
2	C1-C2-O3-C4 179°; C2-O3-C4-S5 180°; O3-C4-S5-C6 66°; C4-S5-C6-N7 166°; C9-C10-C11-F12 -70°	0.007
3	C1-C2-O3-C4 179°; C2-O3-C4-S5 180°; O3-C4-S5-C6 65°; C4-S5-C6-N7 68°; C9-C10-C11-F12 -64°	0.033
4	C1-C2-O3-C4 79°; C2-O3-C4-S5 73°; O3-C4-S5-C6 69°; C4-S5-C6-N7 84°; C9-C10-C11-F12 -60°	0.052
5	C1-C2-O3-C4 179°; C2-O3-C4-S5 -175°; O3-C4-S5-C6 71°; C4-S5-C6-N7 80°; C9-C10-C11-F12 -60°	0.085

**CCOCS[C@H]1N[C@H]2C[C@@H](C(F)F)CC[C@@H]21**

conformer	shape	ΔE (eV)
1	C1-C2-O3-C4 72°; C2-O3-C4-S5 -93°; O3-C4-S5-C6 -81°; C4-S5-C6-N7 -55°; C9-C10-C11-F12 -174°; N7 on C8 equatorial; C11 on C10 equatorial; C6 on C16 equatorial	0.000
2	C1-C2-O3-C4 179°; C2-O3-C4-S5 179°; O3-C4-S5-C6 65°; C4-S5-C6-N7 166°; C9-C10-C11-F12 68°; N7 on C8 equatorial; C11 on C10 equatorial; C6 on C16 equatorial	0.058
3	C1-C2-O3-C4 78°; C2-O3-C4-S5 -88°; O3-C4-S5-C6 -58°; C4-S5-C6-N7 85°; C9-C10-C11-F12 -58°; N7 on C8 equatorial; C11 on C10 equatorial; C6 on C16 equatorial	0.069
4	C1-C2-O3-C4 77°; C2-O3-C4-S5 177°; O3-C4-S5-C6 65°; C4-S5-C6-N7 72°; C9-C10-C11-F12 -57°; N7 on C8 equatorial; C11 on C10 equatorial; C6 on C16 equatorial	0.133

**CCOCS[C@H]1N[C@@H]2C[C@H](C(F)F)CC[C@@H]21**

conformer	shape	ΔE (eV)
1	C1-C2-O3-C4 178°; C2-O3-C4-S5 -72°; O3-C4-S5-C6 -66°; C4-S5-C6-N7 -180°; C9-C10-C11-F12 60°	0.000
2	C1-C2-O3-C4 -62°; C2-O3-C4-S5 -60°; O3-C4-S5-C6 -57°; C4-S5-C6-N7 86°; C9-C10-C11-F12 60°	0.031
3	C1-C2-O3-C4 -176°; C2-O3-C4-S5 73°; O3-C4-S5-C6 61°; C4-S5-C6-N7 170°; C9-C10-C11-F12 61°	0.053
4	C1-C2-O3-C4 179°; C2-O3-C4-S5 177°; O3-C4-S5-C6 -70°; C4-S5-C6-N7 72°; C9-C10-C11-F12 61°	0.054
5	C1-C2-O3-C4 178°; C2-O3-C4-S5 -71°; O3-C4-S5-C6 -55°; C4-S5-C6-N7 -171°; C9-C10-C11-F12 61°	0.067

**Cc1ccc(CCC[C@]23CNCC[C@@H]2NC3)c(C(F)F)c1**

conformer	shape	ΔE (eV)
1	C4-C5-C6-C7 122°; C5-C6-C7-C8 -42°; C6-C7-C8-C9 -174°; C7-C8-C9-C10 -63°; C5-C17-C18-F19 -53°; C8 on C9 axial; C16 on C9 equatorial; N15 on C14 equatorial	0.000
2	C4-C5-C6-C7 -82°; C5-C6-C7-C8 179°; C6-C7-C8-C9 177°; C7-C8-C9-C10 -73°; C5-C17-C18-F19 174°	0.034
3	C4-C5-C6-C7 -89°; C5-C6-C7-C8 66°; C6-C7-C8-C9 179°; C7-C8-C9-C10 -72°; C5-C17-C18-F19 169°	0.073
4	C4-C5-C6-C7 -78°; C5-C6-C7-C8 177°; C6-C7-C8-C9 58°; C7-C8-C9-C10 -88°; C5-C17-C18-F19 -66°	0.099
5	C4-C5-C6-C7 79°; C5-C6-C7-C8 -176°; C6-C7-C8-C9 -59°; C7-C8-C9-C10 -59°; C5-C17-C18-F19 66°	0.103